Acidities, calculated (gas phase, 298.15 K, ±2 kJ/mol):

CC(=O)CC#CCC#N

| ion formed | atom | deprotonation enthalpy (kJ/mol) |
| --- | --- | --- |
| CC(=O)[CH-]C#CCC#N | C | 1433.9 |
| CC(=O)CC#C[CH-]C#N | C | 1450.2 |
| [CH2-]C(=O)CC#CCC#N | C | 1499.4 |

CC(=O)CC#CCC(=O)O

| ion formed | atom | deprotonation enthalpy (kJ/mol) |
| --- | --- | --- |
| CC(=O)CC#CCC(=O)[O-] | O | 1396.2 |
| CC(=O)[CH-]C#CCC(=O)O | C | 1400.8 |
| [CH2-]C(=O)CC#CCC(=O)O | C | 1441.4 |
| CC(=O)CC#C[CH-]C(=O)O | C | 1447.9 |

CC(=O)CC#CCC(C)=O

| ion formed | atom | deprotonation enthalpy (kJ/mol) |
| --- | --- | --- |
| CC(=O)[CH-]C#CCC(C)=O | C | 1444.3 |
| [CH2-]C(=O)CC#CCC(C)=O | C | 1491.9 |